## Calculated reaction enthalpies from bond strengths (gas phase, 298.15 K, bond dissociation enthalpies in kJ/mol, machine-learned potential, ±2 kJ/mol)

NCc1ccnc(C(F)(F)F)c1 + chlorine (ClCl) → hydrogen chloride (Cl) + NCc1ccnc(C(F)(F)F)c1Cl: ΔH -105 kJ/mol
  broken: H-C in NCc1ccnc(C(F)(F)F)c1 478, Cl-Cl in chlorine (ClCl) 242
  formed: H-Cl in hydrogen chloride (Cl) 431, C-Cl in NCc1ccnc(C(F)(F)F)c1Cl 394